Proton affinities, computed (gas phase, 298.15 K, ±2 kJ/mol)

NCCC=CC1CC1:

ion formed: atom, proton affinity (kJ/mol)
[NH3+]CCC=CC1CC1: N, 944

CC(C)(C)CSCC=O:

CC(C)(C)C[SH+]CC=O: S, 847

C1=NC1C1CCC1:

C1=[NH+]C1C1CCC1: N, 839

CC(C)C1CC(Br)N1:

CC(C)C1CC(Br)[NH2+]1: N, 914

O=[N+]([O-])COS(=O)(=O)O:

O=[N+]([O-])COS(=O)(O)=[OH+]: O, 718

C#CCSCNC(C)=O:

C#CCSCNC(C)=[OH+]: O, 899
C#CC[SH+]CNC(C)=O: S, 850

NC1COCNC1NO:

[NH3+]C1COCNC1NO: N, 946
NC1COC[NH2+]C1NO: N, 945
NC1COCNC1[NH2+]O: N, 912
NC1C[OH+]CNC1NO: O, 862

CC(=O)C(C)CCC=O:

CC(=[OH+])C(C)CCC=O: O, 891